## Geometry, computed (isolated molecules, Å, at the energy minimum)

39
C13H18N3O3PS
C -0.4145 -1.8796 0.2723
H 1.4307 1.5930 1.8727
O 0.9073 -2.4431 1.9865
O -0.7592 1.6281 0.8247
C -2.4165 2.3766 2.7986
N -1.0712 0.2806 0.6465
O 1.7854 -1.9682 -4.7359
S -0.2405 -0.3546 -4.2612
H -1.5065 2.6428 3.3361
H 2.9830 0.7706 1.6811
C 1.4213 -0.0492 0.4565
H -1.0305 4.3314 -0.0971
P -2.1922 2.5070 0.9902
C 1.9048 0.6242 1.7404
N 0.0281 -2.8981 0.9024
H -2.2885 -1.6375 -0.6611
H -2.0226 0.0146 -2.6245
C -0.7655 -1.7202 -2.1545
H -1.5710 -3.2484 -0.8667
H -3.2269 3.0411 3.1018
H 0.8843 -3.2046 -2.3374
C 0.3839 -2.3367 -2.7437
H 1.1562 1.7697 -0.6993
C -1.2009 -0.6406 -2.8613
C -0.0337 -0.4597 0.5169
H 1.9859 -0.9740 0.3331
H 2.7491 1.0194 -0.8549
C 1.4333 -3.4772 2.5636
C -1.3634 -2.1792 -0.8559
H -0.4986 4.1617 1.5932
C -1.3555 4.1243 0.9206
C 1.6804 0.8204 -0.7770
H 2.2378 -2.7586 -4.4313
H -2.0720 4.8926 1.2128
N 1.9443 -4.3551 3.1234
C 0.7674 -1.6991 -3.8852
H -2.7037 1.3569 3.0508
H 1.3584 0.3196 -1.6901
H 1.6917 0.0091 2.6127

Structure: CC(C)C(=N\OP(C)C)/C(Cc1csc(O)c1)=N\OC#N

21
C8H10N2O
C -0.3188 -0.2031 0.9077
H 2.5747 0.6576 2.5555
H 0.7213 1.9040 -0.4623
O -1.0698 -0.3409 1.8514
H 0.2783 -0.8610 -3.5097
H 1.7241 -0.1945 0.3687
C 1.0750 0.3646 1.0439
H 2.0455 2.2527 0.6506
C -1.7334 -1.2745 -2.8543
N -2.6057 -1.3152 -1.8453
H -2.8040 -0.9866 0.1910
C 1.5659 0.2545 2.4774
N 0.0662 -0.5337 -1.4833
C -0.8003 -0.5770 -0.4684
H -2.0993 -1.5575 -3.8320
C -2.1287 -0.9651 -0.6519
H 1.5796 -0.7807 2.8142
H 0.3763 2.4085 1.2013
C 1.0479 1.8231 0.5727
H 0.9157 0.8122 3.1487
C -0.4101 -0.8872 -2.6759

Structure: CC(C)C(=O)c1cnccn1

18
C5H7BrN4O
N 0.5530 -2.2297 1.4086
C 0.5808 0.9537 -1.4937
C -0.6216 -0.5861 0.0206
N 0.4090 -0.9802 0.9669
C -0.5298 0.8440 -0.4429
H 0.3456 0.3322 -2.3574
H 1.5468 0.6538 -1.0935
O -1.4155 -1.4048 -0.3270
C -1.8738 1.2810 -1.0049
C 1.5761 -2.0846 2.2226
N 1.2935 -0.1237 1.4828
H -1.8106 2.3186 -1.3274
H 0.6568 1.9866 -1.8272
N 2.0474 -0.8094 2.2871
H -0.2549 1.4571 0.4148
H -2.6643 1.1963 -0.2619
Br 2.3105 -3.4719 3.1923
H -2.1489 0.6672 -1.8599

Structure: CC(C)C(=O)n1nnc(Br)n1

35
C11H14N7O2P
H 0.9762 -0.4621 -2.8135
H -1.6943 -0.2529 2.0413
C 0.4907 -4.1255 -1.3087
H -2.9609 2.8374 -0.7977
C 0.2981 -0.3268 0.1513
H -0.6533 0.1266 -0.1410
O 1.3025 2.1599 -0.2747
C 1.7070 -0.9036 2.1979
H 0.8479 -5.3433 0.4078
H -0.9145 -1.8333 2.1414
C 0.3250 -1.6983 -0.3303
N -0.0316 2.5699 -0.4050
C -0.1432 3.8002 -0.0802
C -1.4631 4.4021 -0.1322
C 0.4085 -2.8185 -0.7765
C -0.7939 -0.7730 2.3688
C 0.4483 -0.2181 1.6832
P 1.6386 0.5969 -0.7649
H 1.4853 1.2078 -3.0846
N 0.7365 -6.2949 -1.4030
H -0.7147 -0.6671 3.4503
N 0.3775 -4.4833 -2.5741
O -2.9800 5.8864 0.0305
H 1.6648 -1.9763 2.0043
H 0.7058 4.3992 0.2307
H 0.5178 0.8501 1.9041
N -1.6462 5.6576 0.1808
H 2.6060 -0.5115 1.7245
H -0.1368 0.8723 -2.4315
H 1.7984 -0.7588 3.2736
N 0.7118 -5.2358 -0.5818
N 0.5353 -5.8311 -2.5896
C 0.9051 0.5568 -2.4327
C -2.7201 3.8374 -0.4863
N -3.6345 4.7538 -0.3820

Structure: CC(C)[C@H](C#Cc1nnn[nH]1)[P@@](C)O/N=C/c1cnon1